Computed conformers (isolated molecules, atoms numbered as in the SMILES, hydrogens last, ±0.1 kcal/mol)

**OC/C=C(/CF)C1CC1**

conformer: shape | energy above the lowest (kcal/mol)
1: H10-O1-C2-C3 60°; O1-C2-C3-C4 -134°; C3-C4-C5-F6 -121°; C3-C4-C7-C8 -46° | 0.00
2: H10-O1-C2-C3 57°; O1-C2-C3-C4 -127°; C3-C4-C5-F6 -110°; C3-C4-C7-C8 134° | 0.22
3: H10-O1-C2-C3 -169°; O1-C2-C3-C4 -107°; C3-C4-C5-F6 120°; C3-C4-C7-C8 115° | 0.32
4: H10-O1-C2-C3 178°; O1-C2-C3-C4 151°; C3-C4-C5-F6 -109°; C3-C4-C7-C8 124° | 0.92
5: H10-O1-C2-C3 -65°; O1-C2-C3-C4 -137°; C3-C4-C5-F6 -121°; C3-C4-C7-C8 -45° | 1.22

**OC/C=C(\CF)C1CC1**

1: H10-O1-C2-C3 57°; O1-C2-C3-C4 -124°; C3-C4-C5-F6 124°; C3-C4-C7-C8 23° | 0.00
2: H10-O1-C2-C3 63°; O1-C2-C3-C4 -92°; C3-C4-C5-F6 60°; C3-C4-C7-C8 -93° | 0.10
3: H10-O1-C2-C3 56°; O1-C2-C3-C4 -123°; C3-C4-C5-F6 -100°; C3-C4-C7-C8 27° | 0.72
4: H10-O1-C2-C3 58°; O1-C2-C3-C4 -129°; C3-C4-C5-F6 -77°; C3-C4-C7-C8 -96° | 0.87
5: H10-O1-C2-C3 173°; O1-C2-C3-C4 142°; C3-C4-C5-F6 58°; C3-C4-C7-C8 26° | 1.23

**C[S@](=O)[C@@H]1CC[C@H](CCO)C1**

1: C1-S2-C4-C5 -179°; C6-C7-C8-C9 62°; C7-C8-C9-O10 60°; C8-C9-O10-H25 179° | 0.00
2: C1-S2-C4-C5 -178°; C6-C7-C8-C9 -178°; C7-C8-C9-O10 -58°; C8-C9-O10-H25 -64° | 0.11
3: C1-S2-C4-C5 179°; C6-C7-C8-C9 171°; C7-C8-C9-O10 65°; C8-C9-O10-H25 174° | 0.64
4: C1-S2-C4-C5 -179°; C6-C7-C8-C9 179°; C7-C8-C9-O10 180°; C8-C9-O10-H25 57° | 0.76
5: C1-S2-C4-C5 -76°; C6-C7-C8-C9 179°; C7-C8-C9-O10 -59°; C8-C9-O10-H25 -65° | 1.46

**C[S@](=O)[C@@H]1CC[C@@H](CCO)C1**

1: C1-S2-C4-C5 -169°; C6-C7-C8-C9 179°; C7-C8-C9-O10 58°; C8-C9-O10-H25 -66° | 0.00
2: C1-S2-C4-C5 -69°; C6-C7-C8-C9 -180°; C7-C8-C9-O10 62°; C8-C9-O10-H25 -176° | 0.46
3: C1-S2-C4-C5 -173°; C6-C7-C8-C9 -180°; C7-C8-C9-O10 -180°; C8-C9-O10-H25 -62° | 0.85
4: C1-S2-C4-C5 -175°; C6-C7-C8-C9 -177°; C7-C8-C9-O10 63°; C8-C9-O10-H25 -176° | 0.90
5: C1-S2-C4-C5 -71°; C6-C7-C8-C9 -179°; C7-C8-C9-O10 177°; C8-C9-O10-H25 64° | 1.12